# Computed effects of one substituent (isolated molecules, 298.15 K, machine-learned potential, ±0.02 eV)

## Bond dissociation enthalpy

| substituent | molecule | product | bond dissociation enthalpy (eV) |
| --- | --- | --- | --- |
| chloro | O=C1CCC(Cl)CC1 | O=C1C[CH]C(Cl)CC1 + [H] | 4.243 |
| isopropyl | CC(C)C1CCC(=O)CC1 | CC(C)C1[CH]CC(=O)CC1 + [H] | 4.249 |
| phenyl | O=C1CCC(c2ccccc2)CC1 | O=C1C[CH]C(c2ccccc2)CC1 + [H] | 4.275 |
| cyclopropyl | O=C1CCC(C2CC2)CC1 | O=C1C[CH]C(C2CC2)CC1 + [H] | 4.290 |
| cyano | N#CC1CCC(=O)CC1 | N#CC1[CH]CC(=O)CC1 + [H] | 4.338 |

## Proton affinity

| substituent | molecule | product | proton affinity (eV) |
| --- | --- | --- | --- |
| nitro | NCC(CC(=O)O)C[N+](=O)[O-] | [NH3+]CC(CC(=O)O)C[N+](=O)[O-] | 9.752 |
| chloro | NCC(CCl)CC(=O)O | [NH3+]CC(CCl)CC(=O)O | 9.870 |
| H | CC(CN)CC(=O)O | CC(C[NH3+])CC(=O)O | 9.952 |
| 4-chlorophenyl | NCC(CC(=O)O)Cc1ccc(Cl)cc1 | [NH3+]CC(CC(=O)O)Cc1ccc(Cl)cc1 | 9.982 |
| cyanomethyl | N#CCCC(CN)CC(=O)O | N#CCCC(C[NH3+])CC(=O)O | 10.067 |

| substituent | molecule | product | proton affinity (eV) |
| --- | --- | --- | --- |
| chloro | O=C(CCl)OC(=O)CCCl | O=C(CCCl)OC(=[OH+])CCl | 8.290 |
| methylsulfonyl | CS(=O)(=O)CC(=O)OC(=O)CCCl | CS(=O)(=O)CC(=[OH+])OC(=O)CCCl | 8.389 |
| fluoromethyl | O=C(CCF)OC(=O)CCCl | O=C(CCCl)OC(=[OH+])CCF | 8.548 |
| H | CC(=O)OC(=O)CCCl | CC(=[OH+])OC(=O)CCCl | 8.585 |
| propargyl | C#CCCC(=O)OC(=O)CCCl | C#CCCC(=[OH+])OC(=O)CCCl | 8.660 |